Computed reaction enthalpies from bond strengths (isolated molecules, 298.15 K, bond dissociation enthalpies in kJ/mol, ±2 kJ/mol)

CSCC(=O)CC1CC1 + ammonia (N) → NC(=O)CC1CC1 + dimethyl sulfide (CSC)
Broken: C-C in CSCC(=O)CC1CC1 321, N-H in ammonia (N) 449
Formed: C-N in NC(=O)CC1CC1 410, C-H in dimethyl sulfide (CSC) 391
ΔH = 770 - 801 = -31 kJ/mol